Calculated positions (pm) and forces (nN, ±0.014), one bond to hydrogen stretched or pressed. Atoms in the order of the SMILES, hydrogens last

| molecule | bond | relaxed length (pm) | length (pm) | force on H, away from its neighbour (nN) | energy above the relaxed shape (zJ) |
| --- | --- | --- | --- | --- | --- |
| COC/C=C/C=C/C=C\S | C4–H16 | 108.5 | 95.5 | 10.465 | 60 |
| CC(=O)O[C@H](COc1ccccc1)N=O | C1–H17 | 108.4 | 95.5 | 10.380 | 59 |
| C=C[C@H]1C[C@H]1Oc1ccccc1 | C4–H17 | 107.9 | 95.0 | 10.664 | 61 |
| CO[C@](O)(CCC#N)Oc1ccccc1 | O4–H19 | 96.4 | 105.9 | -5.630 | 30 |
| C[S@](=O)/C=C/C=C\C=C/S | C7–H17 | 108.4 | 119.2 | -4.367 | 26 |
| C#CCc1cc([S@](C)=O)on1 | C3–H13 | 108.8 | 95.8 | 10.225 | 59 |

**COC/C=C/C=C/C=C\S**

C1: at (234.7, -254.5, 266.9); force (0.009, 0.051, -0.004)
O2: at (154.7, -179.4, 178.6); force (0.019, -0.083, 0.041)
C3: at (64.6, -261.6, 109.0); force (0.074, 0.179, 0.052)
C4: at (-19.2, -180.9, 15.8); force (6.744, 5.154, 5.332)
C5: at (-9.5, -48.3, 0.1); force (0.195, 0.145, 0.163)
C6: at (-92.5, 26.7, -91.7); force (0.000, -0.079, 0.032)
C7: at (-83.9, 160.3, -108.0); force (0.064, 0.007, 0.035)
C8: at (-166.8, 234.6, -199.8); force (-0.004, 0.043, -0.009)
C9: at (-161.0, 367.6, -219.0); force (-0.017, -0.020, -0.016)
S10: at (-49.2, 472.6, -133.6); force (0.009, 0.002, 0.012)
H11: at (173.4, -305.9, 341.6); force (-0.006, -0.003, 0.003)
H12: at (293.8, -329.0, 212.9); force (0.007, -0.011, -0.005)
H13: at (301.6, -185.2, 317.0); force (-0.007, -0.005, -0.002)
H14: at (119.5, -338.2, 52.3); force (0.007, -0.017, 0.002)
H15: at (-0.1, -315.3, 179.9); force (0.010, -0.002, 0.005)
H16: at (-83.3, -230.2, -35.0); force (-7.030, -5.390, -5.571)
H17: at (63.6, 6.4, 58.3); force (-0.019, 0.037, -0.023)
H18: at (-165.4, -28.9, -149.9); force (-0.004, 0.017, -0.011)
H19: at (-10.8, 215.2, -49.3); force (-0.035, -0.026, -0.027)
H20: at (-239.2, 178.9, -257.9); force (-0.020, -0.009, -0.007)
H21: at (-226.6, 415.9, -289.7); force (0.005, -0.001, 0.000)
H22: at (-89.6, 585.7, -191.6); force (0.001, 0.010, -0.001)

**CC(=O)O[C@H](COc1ccccc1)N=O**

C1: at (-34.7, 438.5, -88.1); force (-1.385, -8.686, 4.560)
C2: at (49.2, 333.6, -153.7); force (-0.132, -0.185, 0.195)
O3: at (128.8, 350.3, -241.9); force (0.006, 0.064, -0.047)
O4: at (22.7, 211.1, -100.2); force (0.058, -0.045, -0.033)
C5: at (106.5, 108.2, -144.0); force (0.007, -0.024, 0.008)
C6: at (44.7, -25.5, -112.2); force (-0.039, 0.043, -0.001)
O7: at (34.5, -34.2, 28.0); force (-0.021, -0.039, 0.023)
C8: at (-18.7, -148.8, 79.7); force (0.015, 0.014, -0.044)
C9: at (-27.5, -153.2, 218.8); force (0.015, 0.025, 0.029)
C10: at (-79.7, -265.4, 280.9); force (-0.005, 0.007, 0.003)
C11: at (-123.7, -374.0, 205.4); force (0.023, 0.006, -0.018)
C12: at (-114.6, -368.7, 67.2); force (-0.031, -0.024, -0.041)
C13: at (-62.3, -256.4, 3.1); force (0.024, 0.040, 0.017)
N14: at (242.4, 111.4, -79.0); force (-0.005, 0.024, 0.020)
O15: at (260.7, 207.9, -10.3); force (0.000, -0.024, -0.017)
H16: at (-139.5, 409.9, -91.8); force (0.017, -0.174, 0.098)
H17: at (-22.0, 521.7, -133.2); force (1.455, 9.098, -4.783)
H18: at (-5.9, 446.0, 16.5); force (-0.018, -0.064, -0.002)
H19: at (128.0, 116.5, -250.7); force (-0.001, 0.004, -0.002)
H20: at (-53.6, -32.2, -159.3); force (0.018, 0.000, 0.000)
H21: at (109.4, -104.1, -151.8); force (0.022, -0.029, -0.005)
H22: at (7.3, -68.0, 275.6); force (-0.010, -0.023, -0.008)
H23: at (-86.0, -268.2, 388.7); force (0.000, -0.002, 0.006)
H24: at (-164.1, -461.5, 254.0); force (-0.016, -0.015, 0.014)
H25: at (-148.4, -452.2, 7.4); force (0.011, 0.016, 0.018)
H26: at (-56.1, -254.6, -104.7); force (-0.004, -0.010, 0.008)

**C=C[C@H]1C[C@H]1Oc1ccccc1**

C1: at (40.4, 66.6, -307.9); force (-0.024, 0.009, -0.044)
C2: at (102.9, 43.5, -192.4); force (0.055, 0.041, 0.044)
C3: at (139.4, -90.8, -144.6); force (-0.057, -0.118, 0.056)
C4: at (269.8, -110.0, -68.9); force (-5.520, -8.578, -1.726)
C5: at (141.0, -119.7, 3.7); force (-0.059, -0.101, -0.080)
O6: at (115.7, -15.6, 93.2); force (0.018, -0.015, -0.026)
C7: at (-15.8, 10.9, 120.4); force (0.010, 0.040, 0.025)
C8: at (-122.6, -50.2, 55.7); force (-0.010, -0.062, -0.060)
C9: at (-252.8, -15.3, 91.3); force (0.010, 0.055, 0.064)
C10: at (-276.7, 79.4, 189.9); force (0.027, -0.035, -0.023)
C11: at (-168.6, 140.0, 253.8); force (-0.053, 0.026, 0.018)
C12: at (-38.8, 106.2, 219.6); force (0.070, 0.010, 0.028)
H13: at (15.5, 166.9, -338.9); force (-0.002, -0.002, 0.010)
H14: at (12.7, -14.4, -374.1); force (0.009, 0.003, 0.009)
H15: at (129.2, 126.5, -127.9); force (-0.012, -0.016, -0.015)
H16: at (107.9, -172.8, -207.8); force (-0.012, 0.002, 0.000)
H17: at (320.8, -31.5, -52.7); force (5.712, 8.826, 1.788)
H18: at (326.4, -200.2, -86.1); force (-0.108, -0.076, -0.011)
H19: at (105.6, -216.4, 37.1); force (-0.010, 0.006, -0.007)
H20: at (-105.5, -122.6, -22.5); force (0.000, 0.027, 0.024)
H21: at (-335.6, -62.7, 40.8); force (-0.015, -0.011, -0.021)
H22: at (-377.9, 105.8, 216.9); force (-0.004, 0.002, -0.003)
H23: at (-185.8, 213.9, 330.9); force (0.010, -0.018, -0.020)
H24: at (46.2, 151.8, 268.5); force (-0.030, -0.015, -0.027)

**CO[C@](O)(CCC#N)Oc1ccccc1**

C1: at (183.5, -150.0, -61.1); force (0.029, -0.034, -0.008)
O2: at (65.9, -152.3, 18.7); force (0.064, -0.019, -0.024)
C3: at (-41.1, -75.7, -29.8); force (0.036, -0.014, 0.258)
O4: at (-139.2, -80.9, 66.5); force (2.123, 0.777, 4.870)
C5: at (-99.6, -128.7, -159.5); force (-0.031, 0.040, 0.032)
C6: at (-135.2, -276.5, -147.5); force (-0.026, -0.002, -0.049)
C7: at (-190.6, -327.6, -272.7); force (0.001, -0.015, -0.012)
N8: at (-233.7, -365.8, -373.0); force (0.009, 0.006, 0.019)
O9: at (-0.3, 56.4, -59.7); force (0.044, 0.082, -0.006)
C10: at (21.7, 144.5, 43.9); force (-0.045, 0.015, -0.073)
C11: at (-24.2, 274.2, 23.6); force (0.031, -0.028, 0.035)
C12: at (-2.1, 371.2, 120.4); force (0.005, 0.023, 0.005)
C13: at (64.5, 339.1, 238.3); force (0.004, -0.057, -0.025)
C14: at (109.9, 209.3, 257.7); force (-0.003, 0.073, 0.055)
C15: at (90.0, 111.4, 160.6); force (0.010, -0.045, -0.010)
H16: at (166.3, -194.9, -159.0); force (0.002, 0.009, 0.010)
H17: at (257.1, -209.2, -7.5); force (-0.019, 0.020, -0.007)
H18: at (220.2, -48.2, -74.1); force (0.000, -0.002, 0.001)
H19: at (-93.7, -64.9, 160.8); force (-2.251, -0.810, -5.100)
H20: at (-28.3, -112.1, -240.0); force (0.000, 0.003, 0.015)
H21: at (-188.2, -69.5, -181.6); force (0.013, -0.018, -0.008)
H22: at (-47.2, -335.3, -121.8); force (0.027, -0.012, 0.005)
H23: at (-208.1, -291.1, -68.1); force (-0.025, 0.002, 0.033)
H24: at (-76.7, 297.0, -68.0); force (-0.014, -0.002, -0.019)
H25: at (-37.8, 471.9, 103.9); force (-0.006, 0.000, 0.001)
H26: at (80.9, 414.4, 313.9); force (0.002, 0.014, 0.011)
H27: at (162.4, 183.4, 348.6); force (0.009, -0.006, 0.002)
H28: at (128.1, 11.5, 175.2); force (0.015, -0.003, -0.010)

**C[S@](=O)/C=C/C=C\C=C/S**

C1: at (-170.0, 214.7, -305.5); force (0.006, 0.054, 0.046)
S2: at (-51.0, 80.0, -313.9); force (0.001, -0.030, 0.020)
O3: at (-126.2, -45.2, -289.7); force (0.003, 0.010, -0.007)
C4: at (33.5, 120.5, -163.6); force (0.024, 0.007, 0.021)
C5: at (33.9, 32.2, -62.9); force (-0.017, -0.014, -0.023)
C6: at (104.5, 53.9, 61.5); force (0.124, 0.095, 0.179)
C7: at (105.4, -31.3, 166.4); force (2.077, 1.086, 3.178)
C8: at (37.5, -158.7, 172.7); force (0.104, 0.002, 0.237)
C9: at (38.5, -239.4, 280.4); force (-0.025, -0.016, -0.036)
S10: at (120.2, -200.7, 430.5); force (0.018, 0.016, 0.016)
H11: at (-228.3, 202.9, -214.4); force (0.012, -0.004, -0.035)
H12: at (-233.4, 206.5, -393.4); force (-0.015, -0.009, -0.013)
H13: at (-117.0, 309.8, -306.3); force (-0.014, -0.032, 0.000)
H14: at (88.1, 214.1, -162.5); force (-0.005, -0.007, 0.001)
H15: at (-22.8, -58.9, -77.9); force (-0.019, -0.019, -0.006)
H16: at (160.2, 146.3, 70.2); force (0.003, 0.002, -0.012)
H17: at (168.0, 1.0, 262.6); force (-2.288, -1.189, -3.524)
H18: at (-18.0, -192.9, 86.5); force (0.007, 0.031, -0.030)
H19: at (-14.4, -333.6, 278.5); force (0.023, 0.030, -0.007)
H20: at (97.0, -318.2, 489.4); force (-0.018, -0.018, -0.002)

**C#CCc1cc([S@](C)=O)on1**

C1: at (-309.4, 171.5, -146.4); force (-0.070, 0.045, 0.035)
C2: at (-215.7, 111.5, -192.2); force (0.029, 0.112, 0.072)
C3: at (-100.1, 39.6, -245.5); force (2.998, 7.640, 5.240)
C4: at (-9.4, -9.3, -136.8); force (0.084, 0.091, 0.134)
C5: at (40.3, 62.2, -24.1); force (0.018, -0.061, 0.011)
C6: at (117.1, -30.1, 37.9); force (0.016, -0.008, 0.018)
S7: at (217.9, -13.0, 183.7); force (-0.015, -0.018, -0.011)
C8: at (129.7, -137.8, 278.5); force (0.042, 0.012, -0.003)
O9: at (183.2, 119.1, 239.3); force (0.004, -0.008, 0.001)
O10: at (117.2, -146.8, -28.3); force (-0.026, 0.043, -0.006)
N11: at (34.6, -132.4, -140.6); force (-0.023, 0.045, -0.034)
H12: at (-392.5, 224.2, -106.5); force (0.003, -0.010, -0.010)
H13: at (-128.5, -35.6, -297.7); force (-3.049, -8.018, -5.565)
H14: at (-44.0, 105.9, -311.7); force (0.031, 0.098, 0.116)
H15: at (21.3, 163.3, 6.7); force (-0.005, 0.031, 0.000)
H16: at (136.6, -232.9, 226.1); force (-0.005, 0.002, -0.006)
H17: at (26.4, -105.7, 289.6); force (-0.031, 0.006, 0.000)
H18: at (179.0, -143.7, 375.2); force (0.001, -0.002, 0.007)